Geometry (computed, isolated molecules, Å, at the energy minimum)

26
C11H13NO
C 1.118 2.899 -1.139
H -0.697 -2.935 1.118
O -1.395 -1.197 1.972
C -0.695 -0.302 1.234
C -2.444 -3.307 2.282
H 0.978 3.948 -0.913
C 1.415 0.221 -1.745
H -2.680 -4.289 1.890
N 2.700 3.496 -2.882
H 1.539 -0.826 -1.993
H 2.865 4.351 -2.378
C 2.145 1.171 -2.444
H -0.322 2.271 0.298
H -3.432 -3.637 4.102
H 2.819 0.861 -3.233
H -2.631 -1.979 3.901
C 0.531 0.579 -0.725
H 3.548 3.160 -3.307
C -0.203 -0.466 -0.001
C -2.858 -2.953 3.495
H -0.561 0.616 1.788
C 0.388 1.943 -0.450
C 2.014 2.526 -2.143
H -0.311 -1.414 -0.510
C -1.646 -2.445 1.362
H -2.187 -2.294 0.421

Structure: C=CCO/C=C/c1ccc(N)cc1

24
C11H12O
H 1.582 -1.587 -1.858
H -4.828 3.518 -0.351
C 1.699 -1.006 1.470
C 3.370 -2.624 0.826
C -3.148 2.549 -1.146
H -3.293 2.955 -2.141
H 3.068 -1.925 2.833
H -0.820 0.093 1.634
H -1.047 2.193 -1.278
H 3.439 -3.094 -1.267
H 1.246 -0.398 2.241
C -3.992 2.860 -0.167
H -2.053 0.803 -1.694
C 0.141 -0.033 -0.254
H -3.864 2.465 0.829
C 1.906 -1.663 -0.828
H 0.097 0.234 -1.300
C -0.809 0.386 0.594
C 2.739 -1.863 1.806
C 2.952 -2.515 -0.495
C -1.962 1.654 -1.010
H 4.184 -3.284 1.089
C 1.253 -0.903 0.147
O -1.863 1.185 0.320

Structure: C=CCO/C=C/c1ccccc1

23
C10H11NO
C 2.438 -0.626 0.311
H 4.111 0.391 -1.643
H 1.964 -1.613 0.300
O 1.882 0.176 -0.714
C 3.910 -0.758 0.107
H 2.231 -0.173 1.286
N -4.536 0.649 0.243
H -1.927 0.731 -1.878
C 4.598 -0.209 -0.890
C -2.518 -0.040 1.353
C -0.312 -0.107 0.244
C -3.882 0.218 1.323
C -2.436 0.591 -0.935
C -1.751 0.155 0.203
H 0.228 0.972 -1.503
H 0.044 -0.680 1.089
H 5.665 -0.354 -0.965
H -4.338 1.162 -1.737
H -4.479 0.071 2.214
C -3.800 0.824 -0.860
H 4.415 -1.357 0.855
H -2.055 -0.384 2.267
C 0.548 0.360 -0.672

Structure: C=CCO/C=C/c1ccncc1